Bonds broken and formed, computed (isolated molecules, 298.15 K, bond dissociation enthalpies in kJ/mol, ±2 kJ/mol):

C#CC(=O)CC(=O)C(C)C + S (hydrogen sulfide) -> CC(C)C(=O)S + C#CC(C)=O (acetylacetylene): ΔH -17.9 kJ/mol
  broken: C-C in C#CC(=O)CC(=O)C(C)C 314.8, S-H in S (hydrogen sulfide) 380.5
  formed: C-S in CC(C)C(=O)S 311.6, C-H in C#CC(C)=O (acetylacetylene) 401.6